## Electron affinities of radicals (calculated, isolated molecules, 298.15 K, from a machine-learned potential, ±0.02 eV)

radical: anion; electron affinity (eV)
[C]#CCCCOS(C)(=O)=O: [C-]#CCCCOS(C)(=O)=O; 3.556
C#CCCCOS([CH2])(=O)=O: C#CCCCOS([CH2-])(=O)=O; 2.515